Tautomers (calculated, gas phase, 298.15 K, ±1.4 to 4 kJ/mol)

tautomer A	tautomer B	ΔH (A to B) (kJ/mol)	ΔG (A to B) (kJ/mol)
CC(C)(C)C1COC(=CO)C1	CC(C)(C)C1COC(C=O)C1	-16.6	-18.1
CC(O)=CCC=Cc1ccccc1	CC(=O)CCC=Cc1ccccc1	-40.1	-45.1
C=C(O)CCC=Cc1ccccc1	CC(=O)CCC=Cc1ccccc1	-48.6	-53.7
OC(O)=CC1C=CNC=C1	O=C(O)CC1C=CNC=C1	-101.7	-104.5
OC=C(O)C(O)Cl	O=C(CO)C(O)Cl	-31.2	-33.3
O=C(Cl)C(O)CO	O=C(CO)C(O)Cl	20.4	19.7
O=CC(O)C(O)Cl	O=C(CO)C(O)Cl	-7.2	-10.0
OCC(O)=C(O)Cl	O=C(CO)C(O)Cl	-55.8	-54.5
CC(CO)CC=C(N)O	CC(CO)CCC(N)=O	-89.1	-90.8
CC(CO)CCC(=N)O	CC(CO)CCC(N)=O	-57.7	-59.6
CSC(CN)=C(O)O	CSC(CN)C(=O)O	-68.5	-68.2
COC(=O)C1N=c2nc(C#N)cc(Sc3ncccn3)c2=N1	COC(=O)c1nc2c(Sc3ncccn3)cc(C#N)nc2[nH]1	-165.2	-164.9
COC(=O)c1nc2nc(C#N)cc(Sc3ncccn3)c2[nH]1	COC(=O)c1nc2c(Sc3ncccn3)cc(C#N)nc2[nH]1	-5.9	-5.3
COC(=O)c1nc2[nH]c(C#N)cc(Sc3ncccn3)c-2n1	COC(=O)c1nc2c(Sc3ncccn3)cc(C#N)nc2[nH]1	-66.1	-66.1
COC(O)=C1N=c2nc(C#N)cc(Sc3ncccn3)c2=N1	COC(=O)c1nc2c(Sc3ncccn3)cc(C#N)nc2[nH]1	-119.0	-121.4
O=[N+]([O-])c1ccc(C=CS)cc1	O=[N+]([O-])c1ccc(CC=S)cc1	17.6	18.9